# Calculated geometry (gas phase, Å, at the energy minimum)

26
C9H10F3NO3
H -2.656 -1.093 1.368
H 1.331 3.490 -2.940
H 0.044 1.396 -2.634
C -1.099 -0.031 0.351
H 2.049 0.911 1.127
C 0.743 1.719 -1.876
F -0.189 -3.441 3.170
C 1.466 2.895 -2.046
C 2.522 2.642 -0.049
C 0.180 -0.298 -0.442
C 1.852 1.455 0.212
F -1.101 -4.010 1.303
C 0.937 0.975 -0.720
O -0.784 -1.870 1.820
H -0.860 0.615 1.196
N 2.345 3.364 -1.159
H 0.812 -0.965 0.150
H -2.043 0.223 -1.302
C -1.093 -3.089 2.274
O -2.051 0.645 -0.437
H 0.503 -1.139 -2.179
O -0.259 -0.950 -1.628
H 3.241 3.030 0.661
H -1.877 -2.021 0.056
C -1.715 -1.317 0.872
F -2.299 -3.132 2.850

Structure: O[C@@H](COC(F)(F)F)[C@@H](O)c1ccncc1